# Enthalpies of isomers (calculated, isolated molecules, 298.15 K)

## C12H16 (±0.9 kJ/mol)

isomer                          enthalpy above the lowest of these (kJ/mol)
CC#C/C=C\[C@@H]1C[C@H]1C1CCC1   0.0
CC#C/C=C\[C@@H]1C[C@@H]1C1CCC1  4.4
CC#C/C=C/[C@@H]1C[C@@H]1C1CCC1  6.2
CC#C/C=C/[C@@H]1C[C@H]1C1CCC1   7.8

## C15H22N2O (±1.2 kJ/mol)

isomer                         enthalpy above the lowest of these (kJ/mol)
CNC1(/C=C/c2ccc(NO)cc2)CCCCC1  0.0
CNC1(/C=C\c2ccc(NO)cc2)CCCCC1  19.7

## C6H10N2O (±1.7 kJ/mol)

isomer                     enthalpy above the lowest of these (kJ/mol)
N#C[C@@](N)(O)CC1CC1       0.0
CC(=O)NC=C=CCN             18.5
CC[C@@](N)(C#N)[C@@H]1CO1  31.8
CC(C)(C)c1conn1            40.5
C#CCN(C)C(=O)CN            69.4
NC/N=C/C=C/[C@@H]1CO1      116.9

## C11H12N4O (±1.1 kJ/mol)

isomer                      enthalpy above the lowest of these (kJ/mol)
O/N=C/c1cc[nH]c1NCc1ccccn1  0.0
O/N=C\c1cc[nH]c1NCc1ccccn1  9.0

## C7H7F3O2 (±0.9 kJ/mol)

isomer                    enthalpy above the lowest of these (kJ/mol)
CC(=O)O/C=C\C=C\C(F)(F)F  0.0
CC(=O)O/C=C/C=C/C(F)(F)F  0.2
CC(=O)O/C=C\C=C/C(F)(F)F  9.1
CC(=O)O/C=C/C=C\C(F)(F)F  10.3

## C10H9F2NO (±1 kJ/mol)

isomer                         enthalpy above the lowest of these (kJ/mol)
O=C[C@@H](/C=C/C(F)F)c1ccncc1  0.0
O=C[C@@H](/C=C\C(F)F)c1ccncc1  9.6

## C3H5F3N2O (±0.8 kJ/mol)

isomer            enthalpy above the lowest of these (kJ/mol)
NC/N=C\OC(F)(F)F  0.0
NC/N=C/OC(F)(F)F  2.9

## C5H9BS (±1.4 kJ/mol)

isomer    enthalpy above the lowest of these (kJ/mol)
CC#CCBSC  0.0
C#CCBCSC  104.2